**Conformers (computed, gas phase, atoms numbered as in the SMILES, hydrogens last, ±0.004 eV)**

**C#CCCC(=O)N(C)Cc1ccco1**

| conformer | shape | relative energy (eV) |
| --- | --- | --- |
| 1 | C2-C3-C4-C5 179°; C3-C4-C5-O6 -3°; C4-C5-N7-C8 14°; C5-N7-C9-C10 -85°; N7-C9-C10-C11 91° | 0.000 |
| 2 | C2-C3-C4-C5 179°; C3-C4-C5-O6 2°; C4-C5-N7-C8 -14°; C5-N7-C9-C10 86°; N7-C9-C10-C11 -93° | 0.000 |
| 3 | C2-C3-C4-C5 -179°; C3-C4-C5-O6 0°; C4-C5-N7-C8 -175°; C5-N7-C9-C10 -94°; N7-C9-C10-C11 -113° | 0.012 |
| 4 | C2-C3-C4-C5 179°; C3-C4-C5-O6 -3°; C4-C5-N7-C8 -177°; C5-N7-C9-C10 -84°; N7-C9-C10-C11 10° | 0.017 |

**CC(=O)O[C@H]1CO[C@H]([N+](=O)[O-])C1**

| conformer | shape | relative energy (eV) |
| --- | --- | --- |
| 1 | C1-C2-O4-C5 178°; C2-O4-C5-C6 79°; O7-C8-N9-O10 -26° | 0.000 |
| 2 | C1-C2-O4-C5 -180°; C2-O4-C5-C6 170°; O7-C8-N9-O10 -29° | 0.008 |
| 3 | C1-C2-O4-C5 177°; C2-O4-C5-C6 70°; O7-C8-N9-O10 152° | 0.016 |
| 4 | C1-C2-O4-C5 -178°; C2-O4-C5-C6 171°; O7-C8-N9-O10 149° | 0.029 |

**CC[C@H]1O[C@H]1CC#N**

| conformer | shape | relative energy (eV) |
| --- | --- | --- |
| 1 | C1-C2-C3-O4 -161°; O4-C5-C6-C7 162° | 0.000 |
| 2 | C1-C2-C3-O4 75°; O4-C5-C6-C7 158° | 0.008 |
| 3 | C1-C2-C3-O4 75°; O4-C5-C6-C7 -84° | 0.047 |
| 4 | C1-C2-C3-O4 -161°; O4-C5-C6-C7 -83° | 0.053 |

17
CC[C@H]1O[C@H]1CC#N conformer 1, 0.000 eV
C -0.114 -0.564 1.958
C 0.192 0.737 1.223
C -0.772 0.956 0.095
O -0.401 1.877 -0.944
C -0.555 0.501 -1.279
C 0.705 -0.203 -1.724
C 0.553 -1.655 -1.625
N 0.404 -2.797 -1.530
H 0.555 -0.696 2.805
H -1.136 -0.567 2.336
H 0.000 -1.424 1.298
H 0.114 1.584 1.906
H 1.214 0.738 0.847
H -1.810 1.060 0.400
H -1.426 0.284 -1.887
H 0.924 0.058 -2.759
H 1.553 0.110 -1.120

17
CC[C@H]1O[C@H]1CC#N conformer 2, 0.008 eV
C 2.068 0.149 1.423
C 0.938 0.548 0.482
C 0.557 -0.594 -0.411
O -0.204 -1.665 0.179
C -0.802 -0.895 -0.859
C -2.005 -0.079 -0.452
C -2.231 1.024 -1.386
N -2.383 1.889 -2.137
H 2.951 -0.155 0.861
H 1.764 -0.688 2.050
H 2.350 0.977 2.069
H 0.075 0.878 1.059
H 1.245 1.385 -0.147
H 1.359 -0.957 -1.048
H -0.919 -1.425 -1.799
H -2.891 -0.713 -0.435
H -1.870 0.321 0.550

17
CC[C@H]1O[C@H]1CC#N conformer 3, 0.047 eV
C 0.943 -1.163 -2.102
C 0.459 0.027 -1.282
C -0.730 -0.349 -0.449
O -0.482 -1.159 0.711
C -1.012 0.149 0.898
C -0.123 1.140 1.606
C -0.224 0.999 3.060
N -0.323 0.891 4.206
H 1.802 -0.895 -2.713
H 1.230 -1.982 -1.445
H 0.156 -1.522 -2.765
H 1.266 0.387 -0.646
H 0.172 0.849 -1.942
H -1.589 -0.688 -1.021
H -2.046 0.162 1.227
H 0.915 0.996 1.316
H -0.415 2.157 1.341

17
CC[C@H]1O[C@H]1CC#N conformer 4, 0.053 eV
C -1.580 0.326 -1.601
C -1.192 0.892 -0.239
C 0.290 1.107 -0.147
O 0.871 1.236 1.157
C 1.241 0.115 0.358
C 0.812 -1.240 0.863
C 1.749 -1.753 1.864
N 2.507 -2.155 2.638
H -2.660 0.243 -1.695
H -1.151 -0.665 -1.751
H -1.223 0.968 -2.406
H -1.526 0.235 0.563
H -1.686 1.851 -0.078
H 0.687 1.822 -0.862
H 2.261 0.155 -0.009
H 0.777 -1.950 0.035
H -0.177 -1.187 1.309